## Bond lengths and angles, calculated (gas phase, atoms numbered as in the SMILES, hydrogens last)

### COc1ccc(/C=C/C=N/OC(C)=O)cc1

bond,length (Å)
C1-O2,1.416
O2-C3,1.355
C3:C4,1.400
C4:C5,1.378
C5:C6,1.405
C6-C7,1.458
C7=C8,1.345
C8-C9,1.442
C9=N10,1.282
N10-O11,1.411
O11-C12,1.371
C12-C13,1.498
C12=O14,1.197
C6:C15,1.393
C15:C16,1.393
C16:C3,1.390
C1-H17,1.084
C1-H18,1.091
C1-H19,1.091
C4-H20,1.080
C5-H21,1.081
C7-H22,1.086
C8-H23,1.082
C9-H24,1.087
C13-H25,1.087
C13-H26,1.087
C13-H27,1.084
C15-H28,1.082
C16-H29,1.079

angle,value (degrees)
C1-O2-C3,117.0
O2-C3-C4,115.6
O2-C3-C16,124.6
C4-C3-C16,119.7
C3-C4-C5,120.3
C4-C5-C6,121.0
C5-C6-C7,123.1
C5-C6-C15,117.8
C7-C6-C15,119.1
C6-C7-C8,127.0
C7-C8-C9,121.1
C8-C9-N10,119.6
C9-N10-O11,108.7
N10-O11-C12,114.0

### COc1ccc(/C=C\C=N\OC(C)=O)cc1

bond,length (Å)
C1-O2,1.416
O2-C3,1.356
C3:C4,1.392
C4:C5,1.393
C5:C6,1.394
C6-C7,1.467
C7=C8,1.347
C8-C9,1.447
C9=N10,1.282
N10-O11,1.411
O11-C12,1.372
C12-C13,1.498
C12=O14,1.197
C6:C15,1.403
C15:C16,1.380
C16:C3,1.398
C1-H17,1.091
C1-H18,1.091
C1-H19,1.084
C4-H20,1.079
C5-H21,1.081
C7-H22,1.084
C8-H23,1.082
C9-H24,1.085
C13-H25,1.087
C13-H26,1.084
C13-H27,1.087
C15-H28,1.082
C16-H29,1.080

angle,value (degrees)
C1-O2-C3,117.0
O2-C3-C4,124.6
O2-C3-C16,115.7
C4-C3-C16,119.7
C3-C4-C5,119.5
C4-C5-C6,121.6
C5-C6-C7,123.0
C5-C6-C15,117.8
C7-C6-C15,119.2
C6-C7-C8,127.6
C7-C8-C9,125.1
C8-C9-N10,118.5
C9-N10-O11,108.7
N10-O11-C12,114.0